## Computed effects of one substituent (isolated molecules, 298.15 K, from a machine-learned potential, ±0.02 eV)

### Bond dissociation enthalpy

substituent	molecule	product	bond dissociation enthalpy (eV)
4-pyridyl	c1c[nH]c(-c2ccncc2)c1	[c]1cc[nH]c1-c1ccncc1 + [H]	5.161
4-(trifluoromethyl)phenyl	FC(F)(F)c1ccc(-c2ccc[nH]2)cc1	FC(F)(F)c1ccc(-c2[c]cc[nH]2)cc1 + [H]	5.166
cyclobutyl	c1c[nH]c(C2CCC2)c1	[c]1cc[nH]c1C1CCC1 + [H]	5.169
methyl	Cc1ccc[nH]1	Cc1[c]cc[nH]1 + [H]	5.171
hydroxymethyl	OCc1ccc[nH]1	OCc1[c]cc[nH]1 + [H]	5.174
amino	Nc1ccc[nH]1	Nc1[c]cc[nH]1 + [H]	5.176
formyl	O=Cc1ccc[nH]1	O=Cc1[c]cc[nH]1 + [H]	5.191
cyano	N#Cc1ccc[nH]1	N#Cc1[c]cc[nH]1 + [H]	5.228

### Proton affinity

substituent	molecule	product	proton affinity (eV)
H	COC(=O)C(=O)CCC=O	COC(=O)C(=O)CCC=[OH+]	8.677
silyl	COC(=O)C(=O)CCC(=O)[SiH3]	COC(=O)C(=O)CCC(=[OH+])[SiH3]	8.905
phenoxy	COC(=O)C(=O)CCC(=O)Oc1ccccc1	COC(=O)C(=O)CCC(=[OH+])Oc1ccccc1	9.049
dimethylphosphino	COC(=O)C(=O)CCC(=O)P(C)C	COC(=O)C(=O)CCC(=[OH+])P(C)C	9.221
2-hydroxyethyl	COC(=O)C(=O)CCC(=O)CCO	COC(=O)C(=O)CCC(=[OH+])CCO	9.230
2-furyl	COC(=O)C(=O)CCC(=O)c1ccco1	COC(=O)C(=O)CCC(=[OH+])c1ccco1	9.309
4-aminophenyl	COC(=O)C(=O)CCC(=O)c1ccc(N)cc1	COC(=O)C(=O)CCC(=[OH+])c1ccc(N)cc1	9.695